Reaction energies (computed, gas phase, 298.15 K, ±0.6 kcal/mol)

| reaction | ΔH (kcal/mol) |
| --- | --- |
| C=CCC1(O)CC1(N)Cl + O -> C=CCC1(O)CC1(N)O + Cl | 1.5 |
| C=CCC1(O)CC1(N)Cl + ClCl -> C=CC(Cl)C1(O)CC1(N)Cl + Cl | -28.7 |
| C=CCC1(O)CC1(N)Cl + ClCl -> C=CCC1(O)C(Cl)C1(N)Cl + Cl | -26.4 |
| C=CCC1(O)CC1(N)Cl + [H][H] -> C=CCC(C)(O)C(N)Cl | -40.7 |
| C=CCC1(O)CC1(N)Cl + Br -> CC(Br)CC1(O)CC1(N)Cl | -20.2 |
| C=CCC1(O)CC1(N)Cl + [H][H] -> C=CCC(O)C(C)(N)Cl | -41.3 |
| C=CCC1(O)CC1(N)Cl + Cl -> NC1(Cl)CC1(O)CCCCl | -15.5 |
| C=CCC1(O)CC1(N)Cl -> C=CCC1(O)C=C1N + Cl | 31.7 |
| COc1ccc2c(F)ccc(S)c2c1OC + ClCl -> COc1ccc2c(F)cc(Cl)c(S)c2c1OC + Cl | -29.1 |
| COc1ccc2c(F)ccc(S)c2c1OC + ClCl -> COc1c(Cl)cc2c(F)ccc(S)c2c1OC + Cl | -27.4 |
| COc1ccc2c(F)ccc(S)c2c1OC + ClCl -> COc1ccc2c(F)ccc(S)c2c1OCCl + Cl | -29.1 |
| COc1ccc2c(F)ccc(S)c2c1OC + O[N+](=O)[O-] -> COc1c([N+](=O)[O-])cc2c(F)ccc(S)c2c1OC + O | -24.7 |
| COc1ccc2c(F)ccc(S)c2c1OC + ClCl -> COc1c(OCCl)ccc2c(F)ccc(S)c12 + Cl | -31.0 |
| COc1ccc2c(F)ccc(S)c2c1OC + O[N+](=O)[O-] -> COc1cc([N+](=O)[O-])c2c(F)ccc(S)c2c1OC + O | -21.3 |
| CC(=O)OCC(S)Br + ClCl -> CC(=O)OC(Cl)C(S)Br + Cl | -28.2 |
| CC(=O)OCC(S)Br + ClCl -> CC(=O)OCC(S)(Cl)Br + Cl | -23.8 |
| CC(=O)OCC(S)Br + O -> CC(=O)O + OCC(S)Br | 1.8 |
| CC(=O)OCC(S)Br + Cl -> CC(=O)OCC(S)Cl + Br | 2.0 |
| CC(=O)OCC(S)Br + N -> CC(=O)OCC(N)S + Br | 0.2 |
| CC(=O)OCC(S)Br + C -> CC + O=COCC(S)Br | 10.7 |
| CC(=O)OCC(S)Br -> CC(=O)OC=CS + Br | 13.5 |
| FC(F)(F)C1CS1 + ClCl -> FC(F)(F)C1(Cl)CS1 + Cl | -23.9 |
| FC(F)(F)C1CS1 + C -> CC1CS1 + FC(F)F | 4.8 |
| FC(F)(F)C1CS1 + OO -> O=S1CC1C(F)(F)F + O | -48.2 |
| FC(F)(F)C1CS1 + ClCl -> FC(F)(F)C1SC1Cl + Cl | -25.6 |
| COC(=O)c1ccc(O)[nH]1 + O -> CO + O=C(O)c1ccc(O)[nH]1 | 4.6 |
| COC(=O)c1ccc(O)[nH]1 + O[N+](=O)[O-] -> COC(=O)c1[nH]c(O)cc1[N+](=O)[O-] + O | -23.5 |
| COC(=O)c1ccc(O)[nH]1 + O[N+](=O)[O-] -> COC(=O)c1cc([N+](=O)[O-])c(O)[nH]1 + O | -36.5 |
| COC(=O)c1ccc(O)[nH]1 + C -> COC=O + Cc1ccc(O)[nH]1 | 13.9 |
| COC(=O)c1ccc(O)[nH]1 + ClCl -> COC(=O)c1[nH]c(O)cc1Cl + Cl | -25.7 |
| COC(=O)c1ccc(O)[nH]1 + ClCl -> O=C(OCCl)c1ccc(O)[nH]1 + Cl | -28.6 |
| COC(=O)c1ccc(O)[nH]1 + ClCl -> COC(=O)c1cc(Cl)c(O)[nH]1 + Cl | -27.7 |
| C=C(C)COP(=O)(OC)OC + Cl -> COP(=O)(OC)OCC(C)(C)Cl | -18.2 |
| C=C(C)COP(=O)(OC)OC + [H][H] -> COP(=O)(OC)OCC(C)C | -29.9 |
| C=C(C)COP(=O)(OC)OC + O -> COP(=O)(OC)OCC(C)(C)O | -17.2 |
| C=C(C)COP(=O)(OC)OC + Br -> COP(=O)(OC)OCC(C)(C)Br | -19.9 |
| C=C(C)COP(=O)(OC)OC + Br -> COP(=O)(OC)OCC(C)CBr | -16.9 |
| C=C(C)COP(=O)(OC)OC + ClCl -> C=C(CCl)COP(=O)(OC)OC + Cl | -27.5 |
| C=C(C)COP(=O)(OC)OC + C -> C=C(C)C + COP(=O)(OC)OC | 4.2 |
| C=C(C)COP(=O)(OC)OC + C=CC=C -> COP(=O)(OC)OCC1(C)CC=CCC1 | -41.1 |